## Computed geometry and vibrations of CC(=O)Cc1ccc(CC(=O)O)[nH]1, C9H11NO3 (isolated molecules, Å, at the energy minimum)

Vibrational wavenumbers, cm⁻¹: 25, 30, 34, 66, 86, 111, 141, 217, 250, 314, 366, 376, 391, 506, 524, 553, 593, 628, 630, 673, 681, 728, 776, 796, 812, 843, 899, 908, 956, 1000, 1012, 1028, 1048, 1057, 1153, 1155, 1200, 1233, 1258, 1285, 1288, 1319, 1325, 1394, 1414, 1458, 1464, 1469, 1477, 1485, 1486, 1553, 1636, 1771, 1809, 3021, 3041, 3057, 3112, 3119, 3134, 3165, 3241, 3255, 3625, 3762
Zero-point energy: 120.4 kcal/mol
Entropy at 298.15 K (vibrations below 60 cm^-1 counted as 60): 480.5 J/(mol K)
Rotational constants (GHz): 1.455, 0.437, 0.366

24
C9H11NO3
H -0.4766 -3.1354 0.3838
H -0.3429 -2.0658 2.8799
C 0.7644 1.7410 -1.9673
O -0.9940 1.1084 2.8559
C -0.4513 -2.0902 0.1272
C 1.9286 1.2113 -2.7583
H 0.9873 -0.9349 2.7275
H -0.6984 -2.0471 -2.1025
H -0.6612 0.5083 -3.0270
O 0.8466 2.7224 -1.2614
H -0.2904 1.0296 0.7165
H 2.0585 0.1482 -2.5543
O -1.2115 -0.4385 4.4566
C -0.8097 -0.0169 3.2452
H 2.8315 1.7595 -2.5101
C -0.5283 0.9459 -2.0386
H -1.3540 1.6272 -1.8328
H 1.7163 1.3142 -3.8235
N -0.2943 0.1134 0.2979
C -0.0703 -1.0896 2.4892
H -1.6240 0.3217 4.8871
C -0.5593 -1.5223 -1.1729
C -0.4735 -0.1575 -1.0331
C -0.2936 -1.0528 1.0149